Electron affinities of radicals (calculated, isolated molecules, 298.15 K, ±2 kJ/mol):

{"radical": "[NH]C(=O)c1cccc(C(N)=O)n1", "anion": "[NH-]C(=O)c1cccc(C(N)=O)n1", "electron_affinity_kj_per_mol": 321}
{"radical": "[NH]C(=O)c1cccc(Cc2ccccc2)n1", "anion": "[NH-]C(=O)c1cccc(Cc2ccccc2)n1", "electron_affinity_kj_per_mol": 292}
{"radical": "[NH]C(=O)c1cccc(F)n1", "anion": "[NH-]C(=O)c1cccc(F)n1", "electron_affinity_kj_per_mol": 303}